Bonds broken and formed, calculated (gas phase, 298.15 K, bond dissociation enthalpies in kJ/mol, machine-learned potential, ±2 kJ/mol)

CC(C)C(=O)C=O + chlorine (ClCl) → CC(C)Cl + O=CC(=O)Cl: ΔH -104.4 kJ/mol
  broken: C-C in CC(C)C(=O)C=O 342.3, Cl-Cl in chlorine (ClCl) 242.0
  formed: C-Cl in CC(C)Cl 356.8, C-Cl in O=CC(=O)Cl 331.9

CCC(=O)C(=O)[Si](C)(C)C + hydrogen ([H][H]) → C[Si](C)(C)C(=O)C=O + ethane (CC): ΔH -5.1 kJ/mol
  broken: C-C in CCC(=O)C(=O)[Si](C)(C)C 331.3, H-H in hydrogen ([H][H]) 435.4
  formed: C-H in C[Si](C)(C)C(=O)C=O 349.0, C-H in ethane (CC) 422.8

CN(C)C(=O)C=O + water (O) → CN(C)C(=O)C(=O)O + hydrogen ([H][H]): ΔH -26.1 kJ/mol
  broken: C-H in CN(C)C(=O)C=O 368.7, O-H in water (O) 496.4
  formed: C-O in CN(C)C(=O)C(=O)O 455.8, H-H in hydrogen ([H][H]) 435.4

COC(=O)C(=O)C(=O)OC + chloromethane (CCl) → CCOC(=O)C(=O)C(=O)OC + hydrogen chloride (Cl): ΔH -44.1 kJ/mol
  broken: C-H in COC(=O)C(=O)C(=O)OC 418.4, C-Cl in chloromethane (CCl) 349.7
  formed: C-C in CCOC(=O)C(=O)C(=O)OC 381.1, H-Cl in hydrogen chloride (Cl) 431.1